# Conformers of CC(C)[C@H](C#N)Cc1cccs1, computed (isolated molecules, atoms numbered as in the SMILES, hydrogens last, machine-learned potential, ±0.4 kJ/mol)

conformer: shape, relative energy (kJ/mol)
1: C1-C2-C4-C5 -64°; C2-C4-C7-C8 -56°; C4-C7-C8-C9 112°, 0.00
2: C1-C2-C4-C5 62°; C2-C4-C7-C8 -168°; C4-C7-C8-C9 -87°, 2.32
3: C1-C2-C4-C5 -55°; C2-C4-C7-C8 58°; C4-C7-C8-C9 76°, 2.51
4: C1-C2-C4-C5 -54°; C2-C4-C7-C8 52°; C4-C7-C8-C9 -112°, 4.96
5: C1-C2-C4-C5 -168°; C2-C4-C7-C8 -169°; C4-C7-C8-C9 -85°, 6.05